Computed forces (±0.009 eV/Å), one bond to hydrogen stretched or pressed. Atoms in the order of the SMILES, hydrogens last

molecule                     bond    relaxed length (Å)  length (Å)  force on H, away from its neighbour (eV/Å)  energy above the relaxed shape (eV)
C=C/C=C(/OC(C)=O)C(=O)C(F)F  C1–H14  1.082               0.952       6.681                                       0.382